Bond strengths (calculated, isolated molecules, 298.15 K, some bonds left out, ±0.5 kcal/mol):

CC(C)C(=O)CCC=O

bond,radicals formed,bond dissociation enthalpy (kcal/mol)
C-C,methyl radical ([CH3]) + C[CH]C(=O)CCC=O,80.6
C-C,isopropyl radical (C[CH]C) + O=[C]CCC=O,83.6
C-C,CC(C)[C]=O + [CH2]CC=O,85.1
C-C,[CH2]C(=O)C(C)C + [CH2]C=O,79.1
C-C,[CH2]CC(=O)C(C)C + formyl radical ([CH]=O),85.5
C-H,[CH2]C(C)C(=O)CCC=O + hydrogen atom ([H]),102.2
C-H,C[C](C)C(=O)CCC=O + hydrogen atom ([H]),88.6
C-H,CC(C)C(=O)[CH]CC=O + hydrogen atom ([H]),93.7
C-H,CC(C)C(=O)C[CH]C=O + hydrogen atom ([H]),92.4
C-H,CC(C)C(=O)CC[C]=O + hydrogen atom ([H]),90.2

CC(=O)OCC(N)(O)S

bond,radicals formed,bond dissociation enthalpy (kcal/mol)
C-C,methyl radical ([CH3]) + NC(O)(S)CO[C]=O,95.4
C-O,acetyl radical (C[C]=O) + NC(O)(S)C[O],99.0
C-O,CC([O])=O + [CH2]C(N)(O)S,88.3
C-C,[CH2]OC(C)=O + N[C](O)S,82.6
C-N,CC(=O)OC[C](O)S + amino radical ([NH2]),82.5
C-O,CC(=O)OC[C](N)S + hydroxyl radical ([OH]),88.4
C-S,CC(=O)OC[C](N)O + sulfanyl radical ([SH]),66.7
C-H,[CH2]C(=O)OCC(N)(O)S + hydrogen atom ([H]),98.7
C-H,CC(=O)O[CH]C(N)(O)S + hydrogen atom ([H]),100.7
N-H,CC(=O)OCC([NH])(O)S + hydrogen atom ([H]),99.6
S-H,CC(=O)OCC(N)(O)[S] + hydrogen atom ([H]),86.8

CC(C)CC(C)Cl

bond,radicals formed,bond dissociation enthalpy (kcal/mol)
C-C,methyl radical ([CH3]) + C[CH]CC(C)Cl,88.5
C-C,isopropyl radical (C[CH]C) + [CH2]C(C)Cl,87.7
C-C,[CH2]C(C)C + C[CH]Cl,88.2
C-C,CC(C)C[CH]Cl + methyl radical ([CH3]),88.3
C-Cl,C[CH]CC(C)C + chlorine atom ([Cl]),85.5
C-H,[CH2]C(C)CC(C)Cl + hydrogen atom ([H]),101.7
C-H,C[C](C)CC(C)Cl + hydrogen atom ([H]),96.7
C-H,CC(C)[CH]C(C)Cl + hydrogen atom ([H]),98.4
C-H,C[C](Cl)CC(C)C + hydrogen atom ([H]),96.0
C-H,[CH2]C(Cl)CC(C)C + hydrogen atom ([H]),101.6

C=C(C)C(C)(N)O

bond,radicals formed,bond dissociation enthalpy (kcal/mol)
C-C,C=[C]C(C)(N)O + methyl radical ([CH3]),100.4
C-C,C=[C]C + C[C](N)O,93.0
C-C,C=C(C)[C](N)O + methyl radical ([CH3]),72.1
C-N,C=C(C)[C](C)O + amino radical ([NH2]),74.1
C-O,C=C(C)[C](C)N + hydroxyl radical ([OH]),81.2
C-H,[CH]=C(C)C(C)(N)O + hydrogen atom ([H]),111.7
C-H,[CH2]C(=C)C(C)(N)O + hydrogen atom ([H]),88.1
C-H,[CH2]C(N)(O)C(=C)C + hydrogen atom ([H]),102.6
N-H,C=C(C)C(C)([NH])O + hydrogen atom ([H]),102.6
O-H,C=C(C)C(C)(N)[O] + hydrogen atom ([H]),104.8

CS(=O)(=O)CC(S)Cl

bond,radicals formed,bond dissociation enthalpy (kcal/mol)
C-S,methyl radical ([CH3]) + O=[S](=O)CC(S)Cl,71.7
C-S,C[S](=O)=O + [CH2]C(S)Cl,69.6
C-C,[CH2]S(C)(=O)=O + S[CH]Cl,84.3
C-S,CS(=O)(=O)C[CH]Cl + sulfanyl radical ([SH]),68.1
C-Cl,CS(=O)(=O)C[CH]S + chlorine atom ([Cl]),73.6
C-H,[CH2]S(=O)(=O)CC(S)Cl + hydrogen atom ([H]),104.7
C-H,CS(=O)(=O)[CH]C(S)Cl + hydrogen atom ([H]),100.1
C-H,CS(=O)(=O)C[C](S)Cl + hydrogen atom ([H]),90.2
S-H,CS(=O)(=O)CC([S])Cl + hydrogen atom ([H]),88.2

CC(=O)CC1OC1C#N

bond,radicals formed,bond dissociation enthalpy (kcal/mol)
C-C,methyl radical ([CH3]) + N#CC1OC1C[C]=O,86.5
C-C,acetyl radical (C[C]=O) + [CH2]C1OC1C#N,81.6
C-C,[CH2]C(C)=O + N#CC1[CH]O1,92.1
C-C,CC(=O)CC1[CH]O1 + [C]#N,122.4
C-H,[CH2]C(=O)CC1OC1C#N + hydrogen atom ([H]),97.4
C-H,CC(=O)[CH]C1OC1C#N + hydrogen atom ([H]),92.2
C-H,CC(=O)C[C]1OC1C#N + hydrogen atom ([H]),104.5
C-H,CC(=O)CC1O[C]1C#N + hydrogen atom ([H]),100.7

C=Cc1cnccn1

bond,radicals formed,bond dissociation enthalpy (kcal/mol)
C-C,vinyl radical ([CH]=C) + [c]1cnccn1,112.7
C-H,[CH]=Cc1cnccn1 + hydrogen atom ([H]),111.6
C-H,C=[C]c1cnccn1 + hydrogen atom ([H]),105.7
C-H,C=Cc1[c]nccn1 + hydrogen atom ([H]),106.5
C-H,C=Cc1cn[c]cn1 + hydrogen atom ([H]),107.9
C-H,C=Cc1cnc[c]n1 + hydrogen atom ([H]),107.0

CC(=O)CC=CCC#N

bond,radicals formed,bond dissociation enthalpy (kcal/mol)
C-C,methyl radical ([CH3]) + N#CCC=CC[C]=O,84.6
C-C,acetyl radical (C[C]=O) + [CH2]C=CCC#N,68.5
C-C,[CH2]C(C)=O + [CH]=CCC#N,95.8
C-C,[CH]=CCC(C)=O + [CH2]C#N,93.8
C-C,[CH2]C=CCC(C)=O + [C]#N,105.5
C-H,[CH2]C(=O)CC=CCC#N + hydrogen atom ([H]),96.4
C-H,CC(=O)[CH]C=CCC#N + hydrogen atom ([H]),82.9
C-H,CC(=O)C[C]=CCC#N + hydrogen atom ([H]),107.8
C-H,CC(=O)CC=[C]CC#N + hydrogen atom ([H]),109.5
C-H,CC(=O)CC=C[CH]C#N + hydrogen atom ([H]),80.8